Geometry, calculated (isolated molecules, Å, at the energy minimum)

C=C(C)NC(=S)N[C@H]1CO1, C6H10N2OS

20
C=C(C)NC(=S)N[C@H]1CO1 C6H10N2OS
H 1.7076 -1.0190 3.3639
C 0.2577 -0.5870 -0.9635
H -0.2271 1.1150 0.0556
C -2.0424 1.4160 -2.4210
H -1.2381 0.1857 1.5096
C 1.8240 -1.2774 2.3157
O -1.5043 2.4926 -1.6242
H -0.2947 0.1845 3.0982
H -2.2608 1.6772 -3.4466
S 0.4193 -1.3406 -2.4382
C -0.3498 -0.0882 2.0564
H 1.9109 -2.3626 2.2388
C -0.6627 1.4148 -1.9607
C 0.6529 -0.7933 1.5172
H 0.1456 1.6305 -2.6480
H -2.7517 0.7838 -1.9057
H 1.2437 -2.0254 -0.0346
N -0.3034 0.6281 -0.8245
N 0.7222 -1.1894 0.1722
H 2.7510 -0.8452 1.9394

Rotational constants (GHz): 1.671, 0.735, 0.539

C/N=C(/CF)C(C)C, C6H12FN

20
C/N=C(/CF)C(C)C C6H12FN
C 0.2794 -0.2068 -0.6014
H -0.6163 -1.4011 -2.1655
C 0.8606 0.8371 -1.5518
H 0.1200 1.5930 -1.8078
H -1.0783 1.9697 1.7669
N 0.0018 -0.1883 1.8745
H 1.0515 -0.9540 -0.4120
F -1.6919 1.9236 -0.1589
H -1.7099 -0.2036 -1.4609
C 0.5868 -1.5206 1.9440
C -0.1112 0.3803 0.7391
H 1.6379 -1.5094 1.6493
H 1.7287 1.3342 -1.1192
H 0.5272 -1.8704 2.9700
H 0.0631 -2.2334 1.3049
H 0.0931 2.5144 0.5358
C -0.9196 -0.9170 -1.2373
H 1.1777 0.3542 -2.4754
C -0.6722 1.7763 0.7789
H -1.3283 -1.6779 -0.5733

Rotational constants (GHz): 2.334, 1.667, 1.264

COc1nsnc1[C@H](N)SC, C5H9N3OS2

20
COc1nsnc1[C@H](N)SC C5H9N3OS2
H -0.0266 -1.7222 -1.9364
C 0.0150 0.6238 -0.3837
C 0.9241 -2.1443 -1.6188
H -2.3758 1.8098 2.5894
S -1.9037 1.3705 -1.5993
H -1.7411 0.5340 3.6678
C 1.3695 0.1091 -0.0280
H 1.5900 0.3948 1.0004
O -0.8889 0.5690 1.8453
N 2.3620 0.6501 -0.9151
H 0.8698 -3.2291 -1.6652
H -2.8535 0.1208 2.3328
S 1.2850 -1.7308 0.0952
C -1.0640 0.8035 0.5455
H 2.0485 0.5983 -1.8752
H 3.2339 0.1479 -0.8241
H 1.7185 -1.8044 -2.2794
N -0.3307 0.9100 -1.6173
C -2.0470 0.7749 2.6567
N -2.1852 1.2143 0.0094

Rotational constants (GHz): 1.129, 0.674, 0.522

CO[C@H]1C[C@H](N)CC[C@@H]1/N=C\[C@H]1CCc2ccoc2CC1, C17H26N2O2

47
CO[C@H]1C[C@H](N)CC[C@@H]1/N=C\[C@H]1CCc2ccoc2CC1 C17H26N2O2
C -2.4310 1.8839 0.2712
H 1.1454 1.2851 1.8316
H 1.6886 -4.4603 -3.4379
H 1.3563 -4.5739 -1.1393
C -0.1998 -0.9823 -1.5063
H 0.5274 1.2880 4.7640
H -2.0185 1.2263 5.7509
H 2.7364 -2.5856 -0.6222
H -1.7870 -2.0061 -2.5187
H -0.6809 -1.0690 -0.5247
H -3.7230 2.6258 1.8343
O 1.6972 -0.1098 -0.3684
C 0.0542 2.5419 0.4979
H -3.0251 0.9686 0.2859
H -0.3806 3.5438 0.4726
C 1.1616 -3.6274 -1.6468
H -0.2827 -1.9635 -3.4011
N 1.9511 -3.6575 -2.8804
C 0.5574 2.2044 1.9013
H 1.2372 2.9870 2.2485
O -2.5551 1.8913 3.8667
H -0.8509 -3.6313 -0.8934
H -0.7397 0.5689 0.5148
H -0.7071 -4.2637 -2.5263
C -0.3491 -3.4814 -1.8541
N -0.4692 0.2858 -2.1634
C -0.9645 1.4992 -0.0020
H -2.8071 2.4833 -0.5627
H 3.2097 0.7132 -1.5171
C -1.6335 1.5023 4.7871
H 3.7327 -0.5513 -0.3818
H 1.8010 -0.9334 -2.2483
C 3.0423 0.2837 -0.5252
C -0.7902 1.3121 -1.4851
H 3.2454 1.0395 0.2300
C -0.3880 1.5464 4.2601
C -1.8687 2.1919 2.7223
C -2.6690 2.6751 1.5635
C 1.6572 -2.4988 -0.7476
H -2.4458 3.7293 1.3901
H 0.9131 2.5551 -0.1738
H -0.9616 2.2222 -2.0665
H 1.1945 -2.5911 0.2382
C 1.3024 -1.1186 -1.2876
C -0.5350 2.0019 2.9052
H 1.7592 -2.8439 -3.4508
C -0.7074 -2.1072 -2.4045

Rotational constants (GHz): 0.564, 0.162, 0.157